Vibrations (computed, isolated molecules, harmonic)

NN[C@H]1O[C@H](C(=O)Nc2cccc(O)c2)[C@@H]1[C@H](F)n1cc(Cl)cn1, C14H15ClFN5O3:

Harmonic vibrations (cm^-1): 15, 22, 30, 43, 56, 73, 89, 95, 118, 130, 154, 166, 211, 231, 240, 250, 262, 267, 291, 305, 323, 353, 360, 405, 436, 449, 458, 493, 504, 533, 536, 617, 629, 636, 645, 670, 673, 692, 700, 755, 789, 796, 800, 815, 837, 838, 864, 874, 904, 906, 925, 938, 957, 983, 990, 995, 1011, 1014, 1028, 1040, 1078, 1096, 1101, 1143, 1154, 1176, 1198, 1206, 1212, 1220, 1229, 1255, 1270, 1278, 1306, 1325, 1328, 1335, 1351, 1355, 1365, 1378, 1389, 1413, 1425, 1442, 1472, 1477, 1512, 1547, 1584, 1595, 1661, 1663, 1672, 1751, 3083, 3098, 3138, 3145, 3153, 3194, 3217, 3254, 3258, 3267, 3485, 3496, 3582, 3603, 3846
Zero-point energy: 8.121 eV
Entropy at 298.15 K (vibrations below 60 cm^-1 counted as 60): 643.9 J/(mol K)
Rotational constants (GHz): 0.412, 0.097, 0.089

NN[C@H]1O[C@H](NO)[C@H]2[C@@H](CC[C@H]2C(N)=O)[C@@H]1N, C9H19N5O3:

Harmonic vibrations (cm^-1): 42, 60, 85, 112, 118, 144, 176, 203, 217, 242, 248, 256, 276, 285, 311, 331, 344, 362, 369, 419, 437, 455, 515, 558, 573, 592, 610, 623, 636, 701, 774, 801, 809, 828, 846, 865, 878, 923, 935, 950, 972, 995, 1011, 1025, 1038, 1060, 1078, 1100, 1110, 1134, 1150, 1157, 1172, 1191, 1194, 1204, 1215, 1237, 1260, 1290, 1297, 1300, 1316, 1335, 1338, 1346, 1366, 1380, 1386, 1394, 1409, 1414, 1425, 1446, 1458, 1488, 1508, 1517, 1543, 1632, 1656, 1686, 1734, 2961, 3001, 3028, 3034, 3045, 3060, 3072, 3076, 3101, 3127, 3411, 3490, 3509, 3547, 3564, 3582, 3599, 3647, 3738
Zero-point energy: 8.522 eV
Entropy at 298.15 K (vibrations below 60 cm^-1 counted as 60): 531.1 J/(mol K)
Rotational constants (GHz): 0.809, 0.364, 0.296